Conformers, computed (isolated molecules, atoms numbered as in the SMILES, hydrogens last, machine-learned potential, ±0.1 kcal/mol)

CP(C)[C@@H]1C[C@H](OC(F)(F)F)[C@@H](C(=O)O)CO[C@@H]1C=O

conformer  shape                                                                                             energy above the lowest (kcal/mol)
1          C1-P2-C4-C5 -175°; C5-C6-O7-C8 98°; C6-O7-C8-F9 -55°; C6-C12-C13-O14 52°; C12-C13-O15-H32 -178°   0.00
2          C1-P2-C4-C5 -79°; C5-C6-O7-C8 95°; C6-O7-C8-F9 180°; C6-C12-C13-O14 64°; C12-C13-O15-H32 -180°    1.96
3          C1-P2-C4-C5 -63°; C5-C6-O7-C8 101°; C6-O7-C8-F9 64°; C6-C12-C13-O14 -122°; C12-C13-O15-H32 -180°  2.09
4          C1-P2-C4-C5 -49°; C5-C6-O7-C8 98°; C6-O7-C8-F9 -58°; C6-C12-C13-O14 57°; C12-C13-O15-H32 -179°    2.62
5          C1-P2-C4-C5 64°; C5-C6-O7-C8 101°; C6-O7-C8-F9 -56°; C6-C12-C13-O14 57°; C12-C13-O15-H32 -179°    2.80

CC(=O)N[C@@H]1CSc2ncncc21

conformer  shape                                 energy above the lowest (kcal/mol)
1          C1-C2-N4-C5 177°; C2-N4-C5-C6 -74°    0.00
2          C1-C2-N4-C5 -172°; C2-N4-C5-C6 -166°  0.02
3          C1-C2-N4-C5 174°; C2-N4-C5-C6 -78°    0.82
4          C1-C2-N4-C5 -175°; C2-N4-C5-C6 -146°  1.39
5          C1-C2-N4-C5 -179°; C2-N4-C5-C6 64°    2.44

C=CO[C@@H](/C=C\P(C)C)c1ccncc1

conformer  shape                                                                                        energy above the lowest (kcal/mol)
1          C1-C2-O3-C4 3°; C2-O3-C4-C5 166°; O3-C4-C5-C6 -142°; C5-C6-P7-C8 143°; O3-C4-C10-C11 152°    0.00
2          C1-C2-O3-C4 2°; C2-O3-C4-C5 77°; O3-C4-C5-C6 -140°; C5-C6-P7-C8 144°; O3-C4-C10-C11 151°     0.19
3          C1-C2-O3-C4 169°; C2-O3-C4-C5 169°; O3-C4-C5-C6 -140°; C5-C6-P7-C8 139°; O3-C4-C10-C11 155°  1.47
4          C1-C2-O3-C4 -161°; C2-O3-C4-C5 75°; O3-C4-C5-C6 -119°; C5-C6-P7-C8 130°; O3-C4-C10-C11 171°  1.68
5          C1-C2-O3-C4 1°; C2-O3-C4-C5 167°; O3-C4-C5-C6 20°; C5-C6-P7-C8 173°; O3-C4-C10-C11 -39°      2.98

CN(C)C1(NC(=O)CO[C@@H]2CC[C@H](S(C)(=O)=O)C2)CCCC1

conformer  shape                                                                                                                    energy above the lowest (kcal/mol)
1          C1-N2-C4-N5 -180°; N2-C4-N5-C6 92°; C4-N5-C6-O7 0°; N5-C6-C8-O9 22°; C6-C8-O9-C10 106°; hydrogen bond N5-H···O16 2.13 Å  0.00
2          C1-N2-C4-N5 -57°; N2-C4-N5-C6 88°; C4-N5-C6-O7 3°; N5-C6-C8-O9 20°; C6-C8-O9-C10 79°; hydrogen bond N5-H···O9 2.16 Å     2.18
3          C1-N2-C4-N5 -57°; N2-C4-N5-C6 88°; C4-N5-C6-O7 3°; N5-C6-C8-O9 -1°; C6-C8-O9-C10 -177°; hydrogen bond N5-H···O9 2.06 Å   2.43
4          C1-N2-C4-N5 -71°; N2-C4-N5-C6 180°; C4-N5-C6-O7 0°; N5-C6-C8-O9 18°; C6-C8-O9-C10 80°                                    3.78

N#CCC(=S)CC(=O)O

conformer  shape                                                                     energy above the lowest (kcal/mol)
1          C2-C3-C4-S5 -140°; C3-C4-C6-C7 59°; C4-C6-C7-O8 -5°; C6-C7-O9-H14 179°    0.00
2          C2-C3-C4-S5 143°; C3-C4-C6-C7 -58°; C4-C6-C7-O8 0°; C6-C7-O9-H14 -180°    0.00
3          C2-C3-C4-S5 -132°; C3-C4-C6-C7 81°; C4-C6-C7-O8 140°; C6-C7-O9-H14 -178°  2.02
4          C2-C3-C4-S5 -99°; C3-C4-C6-C7 -41°; C4-C6-C7-O8 85°; C6-C7-O9-H14 175°    3.10

14
N#CCC(=S)CC(=O)O conformer 1, 0.00 kcal/mol
N -0.1813 -0.6939 -2.8232
C -0.7094 -0.8061 -1.8010
C -1.3243 -0.9429 -0.4808
C -0.2938 -1.0410 0.6276
S -0.4974 -2.0615 1.8640
C 0.9030 -0.1368 0.5261
C 0.5409 1.3286 0.4784
O -0.5720 1.7823 0.4312
O 1.6463 2.0885 0.4992
H -1.9729 -1.8144 -0.4591
H -1.9224 -0.0490 -0.2943
H 1.4578 -0.3568 -0.3906
H 1.5739 -0.3045 1.3647
H 1.3515 3.0075 0.4576

14
N#CCC(=S)CC(=O)O conformer 2, 0.00 kcal/mol
N 2.5929 0.4276 1.1291
C 2.0410 0.2194 0.1349
C 1.2904 -0.0172 -1.0982
C -0.0735 0.6470 -1.0834
S -0.6888 1.3049 -2.4248
C -0.8174 0.6448 0.2225
C -1.0475 -0.7429 0.7715
O -0.6888 -1.7718 0.2624
O -1.7287 -0.6877 1.9254
H 1.8604 0.3307 -1.9553
H 1.1307 -1.0928 -1.1931
H -0.2484 1.1977 0.9749
H -1.7792 1.1389 0.1085
H -1.8432 -1.5986 2.2256

14
N#CCC(=S)CC(=O)O conformer 3, 2.02 kcal/mol
N 0.5274 -1.8124 2.5084
C -0.2203 -1.2013 1.8727
C -1.1277 -0.3972 1.0540
C -0.4521 0.8520 0.5182
S -1.1653 2.2970 0.6372
C 0.8921 0.6795 -0.1463
C 0.8078 0.2237 -1.5861
O 1.5089 0.6276 -2.4690
O -0.1362 -0.7243 -1.7726
H -1.4499 -1.0063 0.2082
H -2.0011 -0.1187 1.6373
H 1.4334 1.6189 -0.1433
H 1.4799 -0.0718 0.3882
H -0.0970 -0.9668 -2.7069

14
N#CCC(=S)CC(=O)O conformer 4, 3.10 kcal/mol
N 0.9378 2.5884 -0.2964
C 0.0267 1.9372 -0.0101
C -1.1139 1.0777 0.3142
C -1.1005 -0.1618 -0.5682
S -2.0255 -0.2658 -1.8869
C -0.2106 -1.2983 -0.1164
C 1.1210 -0.8188 0.4135
O 1.3080 -0.4546 1.5444
O 2.0637 -0.8167 -0.5374
H -1.0384 0.7994 1.3662
H -2.0321 1.6333 0.1433
H -0.7147 -1.7954 0.7146
H -0.0783 -1.9988 -0.9342
H 2.8567 -0.4258 -0.1465

CC(=O)NCCBr

conformer  shape                                                 energy above the lowest (kcal/mol)
1          C1-C2-N4-C5 -172°; C2-N4-C5-C6 76°; N4-C5-C6-Br7 64°  0.00
2          C1-C2-N4-C5 -175°; C2-N4-C5-C6 78°; N4-C5-C6-Br7 63°  0.17
3          C1-C2-N4-C5 179°; C2-N4-C5-C6 78°; N4-C5-C6-Br7 179°  1.24
4          C1-C2-N4-C5 179°; C2-N4-C5-C6 78°; N4-C5-C6-Br7 179°  1.47
5          C1-C2-N4-C5 -8°; C2-N4-C5-C6 -89°; N4-C5-C6-Br7 180°  4.08

15
CC(=O)NCCBr conformer 1, 0.00 kcal/mol
C 1.7520 0.9902 -1.3331
C 0.3485 0.6106 -0.9366
O -0.5152 0.3520 -1.7567
N 0.1009 0.5765 0.4030
C -1.1571 0.0666 0.8948
C -1.2514 -1.4436 0.8401
Br 0.0770 -2.2638 2.0051
H 2.3270 1.4064 -0.5090
H 1.7008 1.7103 -2.1448
H 2.2574 0.1007 -1.7050
H 0.8798 0.6129 1.0347
H -1.9485 0.4713 0.2642
H -1.3031 0.4201 1.9132
H -2.2160 -1.7967 1.1897
H -1.0521 -1.8135 -0.1595

15
CC(=O)NCCBr conformer 2, 0.17 kcal/mol
C 0.1627 -0.9489 -2.2250
C 0.5344 -0.0825 -1.0479
O 1.0895 0.9957 -1.1651
N 0.2389 -0.6102 0.1744
C 0.4420 0.1669 1.3733
C -0.6402 1.2002 1.6060
Br -2.3699 0.3427 1.8647
H -0.8563 -1.3224 -2.1344
H 0.8346 -1.8043 -2.2798
H 0.2573 -0.3624 -3.1318
H -0.3871 -1.3940 0.2177
H 0.5088 -0.5099 2.2227
H 1.3895 0.6950 1.2692
H -0.4542 1.7773 2.5059
H -0.7501 1.8568 0.7500

15
CC(=O)NCCBr conformer 3, 1.24 kcal/mol
C 0.8204 2.2075 0.8146
C 0.5084 1.0476 -0.0967
O 1.1514 0.8187 -1.1051
N -0.5472 0.2695 0.2694
C -0.9585 -0.8567 -0.5430
C -0.0430 -2.0456 -0.3217
Br -0.6422 -3.5412 -1.4047
H 0.1879 2.2397 1.6990
H 0.6955 3.1298 0.2520
H 1.8623 2.1406 1.1174
H -1.0368 0.4745 1.1195
H -1.9835 -1.1158 -0.2872
H -0.9235 -0.5645 -1.5904
H 0.9705 -1.8182 -0.6319
H -0.0617 -2.3859 0.7086

15
CC(=O)NCCBr conformer 4, 1.47 kcal/mol
C -0.7527 0.6569 2.2824
C -0.7659 0.4114 0.7941
O -1.5024 1.0027 0.0257
N 0.1058 -0.5401 0.3566
C 0.1769 -0.9008 -1.0438
C 0.9587 0.1349 -1.8293
Br 1.0640 -0.4006 -3.6926
H -1.4187 1.4830 2.5051
H -1.0917 -0.2323 2.8123
H 0.2524 0.8954 2.6278
H 0.7142 -0.9874 1.0164
H -0.8337 -0.9678 -1.4416
H 0.6501 -1.8764 -1.1299
H 0.4614 1.0980 -1.8059
H 1.9814 0.2232 -1.4771